# Geometry of CC(=O)Nc1ccc(C)[nH]1, C7H10N2O, computed (gas phase, Å, at the energy minimum)

20
CC(=O)Nc1ccc(C)[nH]1
H 1.95 1.88 0.90
C -1.56 1.84 -2.31
C 0.12 -1.96 1.06
C 0.64 -3.02 2.01
H 1.31 -2.62 2.76
H 1.16 -3.78 1.43
H 1.52 -0.66 1.77
N 0.77 -0.77 1.11
H -1.08 -0.48 -0.76
H -1.41 2.85 -2.69
H -2.58 1.77 -1.92
C -0.55 1.55 -1.25
H -1.47 1.15 -3.14
C 0.50 0.34 0.31
O -0.81 -2.18 0.29
C 1.12 1.57 0.28
C 0.44 2.33 -0.71
H 0.66 3.35 -1.00
H -0.22 -3.49 2.49
N -0.51 0.34 -0.61

Rotational constants (GHz): 3.258, 0.793, 0.643